A relaxed molecule, calculated positions (Å). Atoms in the order of the SMILES, hydrogens last

CS(=O)(=O)[C@@H]1C[C@@H]1[C@H]1CO1:

| atom | x (Å) | y (Å) | z (Å) |
| --- | --- | --- | --- |
| C1 | 0.285 | -2.104 | -1.108 |
| S2 | 0.858 | -1.648 | 0.495 |
| O3 | -0.253 | -1.720 | 1.403 |
| O4 | 2.055 | -2.386 | 0.772 |
| C5 | 1.315 | 0.038 | 0.313 |
| C6 | 1.000 | 0.974 | 1.446 |
| C7 | 0.295 | 1.141 | 0.134 |
| C8 | -1.159 | 0.854 | 0.029 |
| C9 | -2.055 | 1.806 | -0.624 |
| O10 | -1.638 | 0.619 | -1.306 |
| H11 | -0.575 | -1.494 | -1.372 |
| H12 | 1.096 | -1.974 | -1.819 |
| H13 | 0.012 | -3.155 | -1.037 |
| H14 | 2.262 | 0.142 | -0.196 |
| H15 | 0.419 | 0.551 | 2.253 |
| H16 | 1.760 | 1.683 | 1.729 |
| H17 | 0.636 | 1.939 | -0.511 |
| H18 | -1.568 | 0.178 | 0.768 |
| H19 | -1.646 | 2.725 | -1.025 |
| H20 | -3.100 | 1.829 | -0.348 |